## Reaction energies (computed, gas phase, 298.15 K, ±3 kJ/mol)

reaction                                                                                   type                                             ΔH (kJ/mol)
CC(C)(C)c1ccc(Cc2ccccc2)o1 + O[N+](=O)[O-] → CC(C)(C)c1ccc(Cc2ccc([N+](=O)[O-])cc2)o1 + O  nitration of the aromatic ring with nitric acid  -128.8
CC(C)(C)c1ccc(Cc2ccccc2)o1 + ClCl → CC(C)(C)c1ccc(C(Cl)c2ccccc2)o1 + Cl                    chlorination of a saturated carbon               -114.9
CC(C)(C)c1ccc(F)o1 + O[N+](=O)[O-] → CC(C)(C)c1oc(F)cc1[N+](=O)[O-] + O                    nitration of the aromatic ring with nitric acid  -101.7
CC(C)(C)c1ccc(F)o1 + C → CC(C)C + Cc1ccc(F)o1                                              exchange of groups with methane                  19.6
CC(C)(C)c1ccc(O)o1 + ClCl → CC(C)(C)c1oc(O)cc1Cl + Cl                                      chlorination of the aromatic ring                -104.9
CC(C)(C)c1ccc(O)o1 + ClCl → CC(C)(C)c1cc(Cl)c(O)o1 + Cl                                    chlorination of the aromatic ring                -111.2
CC(C)(C)c1ccc(S)o1 + C → CC(C)C + Cc1ccc(S)o1                                              exchange of groups with methane                  19.7
CC(C)(C)c1ccc(S)o1 + ClCl → CC(C)(CCl)c1ccc(S)o1 + Cl                                      chlorination of a saturated carbon               -118.8
CC(C)(C)c1ccc([N+](=O)[O-])o1 + C → CC(C)C + Cc1ccc([N+](=O)[O-])o1                        exchange of groups with methane                  20.6
CC(C)(C)c1ccc([N+](=O)[O-])o1 + ClCl → CC(C)(C)c1cc(Cl)c([N+](=O)[O-])o1 + Cl              chlorination of the aromatic ring                -98.0
CC(C)c1ccc(-c2ccccc2)o1 + O[N+](=O)[O-] → CC(C)c1ccc(-c2cccc([N+](=O)[O-])c2)o1 + O        nitration of the aromatic ring with nitric acid  -127.9
CC(C)c1ccc(-c2ccccc2)o1 + ClCl → CC(C)c1ccc(-c2cccc(Cl)c2)o1 + Cl                          chlorination of the aromatic ring                -122.7
CC(C)c1ccc(C#N)o1 + ClCl → CC(C)(Cl)c1ccc(C#N)o1 + Cl                                      chlorination of a saturated carbon               -126.0
CC(C)c1ccc(C#N)o1 + ClCl → CC(CCl)c1ccc(C#N)o1 + Cl                                        chlorination of a saturated carbon               -116.6
CC(C)c1ccc(C(=O)O)o1 + O[N+](=O)[O-] → CC(C)c1oc(C(=O)O)cc1[N+](=O)[O-] + O                nitration of the aromatic ring with nitric acid  -111.7
CC(C)c1ccc(C(=O)O)o1 + ClCl → CC(CCl)c1ccc(C(=O)O)o1 + Cl                                  chlorination of a saturated carbon               -117.7
CC(C)c1ccc(C(F)(F)F)o1 + ClCl → CC(C)c1oc(C(F)(F)F)cc1Cl + Cl                              chlorination of the aromatic ring                -109.0
CC(C)c1ccc(C(F)(F)F)o1 + ClCl → CC(C)c1cc(Cl)c(C(F)(F)F)o1 + Cl                            chlorination of the aromatic ring                -98.0
CC(C)c1ccc(C=O)o1 + CO → COC(O)c1ccc(C(C)C)o1                                              addition of methanol to the carbonyl group       -30.6
CC(C)c1ccc(C=O)o1 + ClCl → CC(CCl)c1ccc(C=O)o1 + Cl                                        chlorination of a saturated carbon               -116.6
CCc1ccc(C#N)o1 + ClCl → N#Cc1ccc(CCCl)o1 + Cl                                              chlorination of a saturated carbon               -115.9
CCc1ccc(C#N)o1 + O → CCc1ccc(C(N)=O)o1                                                     addition of water to the C≡N bond                -90.0
CCc1ccc(C(C)=O)o1 + CO → CCc1ccc(C(C)(O)OC)o1                                              addition of methanol to the carbonyl group       -22.8
CCc1ccc(C(C)=O)o1 + ClCl → CCc1oc(C(C)=O)cc1Cl + Cl                                        chlorination of the aromatic ring                -110.5